Calculated acidities (gas phase, 298.15 K, from a machine-learned potential, ±0.4 kcal/mol):

CC(C)COCS

ion formed    atom  deprotonation enthalpy (kcal/mol)
CC(C)COC[S-]  S     349.5

ONc1ncn[nH]1

ion formed       atom  deprotonation enthalpy (kcal/mol)
ONc1ncn[n-]1     N     338.9
O[N-]c1ncn[nH]1  N     346.9
[O-]Nc1ncn[nH]1  O     350.8